Proton affinities (computed, isolated molecules, 298.15 K, ±2 kJ/mol):

CCc1cnc(OC)cn1

ion formed: atom; proton affinity (kJ/mol)
- CCc1cnc(OC)c[nH+]1: N; 919.6
- CCc1c[nH+]c(OC)cn1: N; 902.7
- CCc1cnc([OH+]C)cn1: O; 761.4

c1cc2nnoc2c(CCc2cnc3n[nH]nc3c2)n1

- c1cc2nnoc2c(CCc2c[nH+]c3n[nH]nc3c2)n1: N; 934.6
- c1cc2nnoc2c(CCc2cnc3n[nH]nc3c2)[nH+]1: N; 907.2
- c1cc2nnoc2c(CCc2cnc3[nH+][nH]nc3c2)n1: N; 871.7
- c1cc2nnoc2c(CCc2cnc3n[nH][nH+]c3c2)n1: N; 858.2
- c1cc2[nH+]noc2c(CCc2cnc3n[nH]nc3c2)n1: N; 816.1
- c1cc2n[nH+]oc2c(CCc2cnc3n[nH]nc3c2)n1: N; 787.4

CS(=O)(=O)c1cc(-c2ccccc2)n[nH]1

- CS(=O)(=O)c1cc(-c2ccccc2)[nH+][nH]1: N; 886.4
- CS(=O)(=[OH+])c1cc(-c2ccccc2)n[nH]1: O; 798.6

COC(=O)N1CCC(S(C)(=O)=O)CC1

- COC(=[OH+])N1CCC(S(C)(=O)=O)CC1: O; 908.4
- COC(=O)N1CCC(S(C)(=O)=[OH+])CC1: O; 819.4
- C[OH+]C(=O)N1CCC(S(C)(=O)=O)CC1: O; 783.7

CS(=O)(=O)C1CCC1S

- CS(=O)(=[OH+])C1CCC1S: O; 821.2
- CS(=O)(=O)C1CCC1[SH2+]: S; 817.9

C#CCNC(=O)NCC(C)(C)C

- C#CCNC(=[OH+])NCC(C)(C)C: O; 927.0

CC1NC(O)CCS1

- CC1[NH2+]C(O)CCS1: N; 922.0
- CC1NC(O)CC[SH+]1: S; 860.1

CC(=O)NC(N)C(=O)OCS(C)(=O)=O

- CC(=O)NC([NH3+])C(=O)OCS(C)(=O)=O: N; 938.3
- CC(=[OH+])NC(N)C(=O)OCS(C)(=O)=O: O; 924.0

C=CC1CCC1C(C)n1cnc(OC(F)(F)F)n1

- C=CC1CCC1C(C)n1c[nH+]c(OC(F)(F)F)n1: N; 912.3
- C=CC1CCC1C(C)n1cnc(OC(F)(F)F)[nH+]1: N; 889.5
- C=CC1CCC1C(C)n1cnc([OH+]C(F)(F)F)n1: O; 696.4

CC(=O)Nc1cocc1C(=O)O

- CC(=[OH+])Nc1cocc1C(=O)O: O; 887.8